Vibrations (computed, gas phase, harmonic):

Cc1cccc([N+](=O)[O-])c1C#Cc1ccccc1, C15H11NO2

Harmonic vibrations (cm^-1): 21, 26, 40, 56, 92, 132, 134, 166, 185, 214, 262, 295, 357, 384, 394, 407, 439, 490, 516, 530, 543, 560, 591, 626, 631, 701, 719, 731, 758, 770, 808, 817, 859, 865, 931, 934, 938, 991, 995, 1008, 1015, 1029, 1048, 1066, 1098, 1102, 1163, 1174, 1182, 1197, 1212, 1279, 1309, 1316, 1332, 1353, 1388, 1422, 1473, 1477, 1486, 1498, 1507, 1535, 1587, 1610, 1619, 1647, 1659, 2278, 3042, 3109, 3136, 3184, 3185, 3191, 3199, 3206, 3208, 3212, 3231
Zero-point energy: 138.5 kcal/mol
Entropy at 298.15 K (vibrations below 60 cm^-1 counted as 60): 526.2 J/(mol K)
Rotational constants (GHz): 0.821, 0.226, 0.179

Cc1cccc([Si](C)(C)C)c1OCc1cc(P(C)C)ccn1, C18H26NOPSi

Harmonic vibrations (cm^-1): 14, 24, 32, 48, 56, 72, 100, 115, 122, 136, 162, 167, 168, 174, 182, 189, 198, 200, 205, 215, 231, 238, 240, 252, 254, 278, 291, 316, 331, 369, 387, 412, 441, 485, 510, 550, 557, 566, 597, 636, 679, 679, 683, 699, 702, 712, 730, 745, 758, 766, 785, 795, 829, 834, 839, 858, 861, 865, 883, 898, 908, 916, 926, 929, 969, 985, 991, 1008, 1012, 1041, 1063, 1073, 1107, 1126, 1141, 1172, 1213, 1243, 1248, 1255, 1273, 1279, 1284, 1286, 1292, 1306, 1309, 1318, 1331, 1399, 1414, 1421, 1452, 1457, 1462, 1463, 1466, 1468, 1470, 1474, 1476, 1480, 1484, 1494, 1496, 1506, 1509, 1515, 1588, 1620, 1634, 1634, 3025, 3026, 3026, 3029, 3029, 3031, 3038, 3074, 3102, 3105, 3106, 3107, 3111, 3119, 3120, 3120, 3124, 3129, 3134, 3134, 3168, 3170, 3179, 3199, 3203, 3203
Zero-point energy: 249.2 kcal/mol
Entropy at 298.15 K (vibrations below 60 cm^-1 counted as 60): 707.4 J/(mol K)
Rotational constants (GHz): 0.383, 0.144, 0.121